A distorted molecule: calculated positions (Å) and forces (eV/Å, ±0.009); atoms in the order of the SMILES, hydrogens last

# C[Si](C)(C)[C@H]1CC[C@@H](C2CC2)C1

Energy above the relaxed shape: 0.211 eV

34
positions, forces
C -2.358 -2.450 0.239 0.041 -0.047 0.038
Si -1.013 -1.896 -0.937 -0.306 0.487 -0.077
C -0.217 -3.388 -1.736 -0.055 0.091 -0.133
C -1.799 -0.732 -2.226 2.327 -4.023 -2.354
C 0.293 -0.935 0.003 0.026 -0.044 0.051
C 1.430 -0.364 -0.899 0.019 -0.027 0.013
C 1.517 1.132 -0.564 -0.029 0.028 -0.023
C 0.940 1.247 0.846 0.020 -0.023 0.011
C 0.595 2.644 1.267 -0.022 0.044 0.006
C 0.532 2.986 2.728 -0.022 -0.009 0.009
C 1.652 3.520 1.876 -0.014 0.034 -0.016
C -0.246 0.284 0.781 0.009 -0.013 -0.036
H -2.845 -1.595 0.711 0.013 -0.002 -0.011
H -1.952 -3.081 1.032 -0.013 -0.004 0.007
H -3.125 -3.025 -0.282 -0.008 0.001 -0.003
H 0.585 -3.091 -2.413 0.007 -0.009 -0.009
H 0.214 -4.050 -0.983 -0.022 0.029 0.029
H -0.941 -3.966 -2.312 -0.001 -0.013 -0.003
H -0.999 -0.436 -2.954 -0.638 0.077 0.639
H -2.498 -1.353 -2.842 0.270 0.619 0.556
H -2.259 0.064 -1.826 -1.657 2.844 1.296
H 0.742 -1.621 0.730 0.008 0.017 -0.007
H 1.248 -0.519 -1.964 -0.005 0.007 -0.009
H 2.373 -0.863 -0.672 -0.011 0.008 -0.002
H 2.527 1.530 -0.645 0.011 0.006 0.002
H 0.881 1.709 -1.243 0.017 -0.024 0.012
H 1.672 0.840 1.556 -0.004 0.006 0.003
H -0.127 3.143 0.630 0.010 -0.015 0.002
H 0.768 2.198 3.429 0.000 0.008 -0.002
H -0.224 3.680 3.064 0.016 -0.012 -0.009
H 1.650 4.573 1.637 -0.003 -0.020 0.005
H 2.632 3.087 2.011 0.023 -0.012 0.005
H -0.634 0.019 1.764 -0.004 -0.008 0.012
H -1.056 0.777 0.233 -0.003 -0.001 0.000